Calculated positions (bohr), a relaxed molecule. Atoms in the order of the SMILES, hydrogens last

COC(=O)C/N=C(/CN)OC

atom x y z
C1 0.006 -2.659 6.992
O2 1.666 -2.569 4.861
C3 0.536 -1.939 2.677
O4 -1.682 -1.490 2.491
C5 2.466 -1.891 0.562
N6 1.305 -1.536 -1.884
C7 0.393 0.631 -2.327
C8 -0.971 1.167 -4.781
N9 -1.163 -0.957 -6.492
O10 0.710 2.558 -0.664
C11 -0.954 4.667 -0.798
H12 -1.467 -4.059 6.691
H13 -0.864 -0.824 7.298
H14 1.182 -3.179 8.586
H15 3.833 -0.416 1.031
H16 3.462 -3.691 0.590
H17 -2.868 1.846 -4.354
H18 -0.002 2.722 -5.734
H19 -2.108 -2.365 -5.606
H20 0.590 -1.672 -6.775
H21 -0.362 5.937 0.698
H22 -2.898 4.077 -0.462
H23 -0.816 5.640 -2.607